Heats of reaction (calculated, isolated molecules, 298.15 K, machine-learned potential, ±4 kJ/mol)

reaction: ΔH (kJ/mol); Gibbs energy of reaction (kJ/mol)
CS(=O)CN=Cc1ccc(C#N)c([N+](=O)[O-])c1 + O (water) -> CS(=O)CN=Cc1ccc(C#N)cc1 + O[N+](=O)[O-] (nitric acid): 97; 90
CS(=O)CN=Cc1ccc(C(N)=O)cc1 -> CS(=O)CN=Cc1ccc(C#N)cc1 + O (water): 73; 26